## Calculated geometry (gas phase, Å, at the energy minimum)

### CCOCC(C)(C)N1CN(C(=O)O)[C@H](C#N)C[C@H]1C(N)=O, C13H22N4O4

Rotational constants (GHz): 0.443, 0.240, 0.196

43
CCOCC(C)(C)N1CN(C(=O)O)[C@H](C#N)C[C@H]1C(N)=O C13H22N4O4
C -0.571 -0.140 1.022
C 1.786 0.051 0.040
H 2.538 -0.531 -1.917
O -1.331 -3.337 -1.720
O 0.588 -4.464 -1.345
C 2.575 -0.883 -0.886
O 3.494 1.713 -0.112
H 0.452 1.535 1.974
H -2.350 0.121 -0.203
N 1.364 2.385 -0.529
H -3.251 2.219 -0.808
C 0.053 0.556 2.229
C -2.190 4.076 -0.528
N 2.284 -3.244 1.600
H -0.718 0.693 2.986
C -0.008 -0.898 -1.274
N 0.608 -2.232 -1.249
H 3.617 -0.884 -0.579
H 1.660 3.340 -0.614
O -1.505 1.943 0.251
H 2.078 -0.201 1.060
C -0.148 -3.335 -1.459
H -3.267 2.818 0.857
C -0.993 -1.555 1.429
H -1.581 4.565 0.231
C -2.650 2.723 -0.043
C 2.156 -2.853 0.520
H 0.305 -0.390 -2.188
H -3.048 4.711 -0.744
C 2.301 1.475 -0.199
C 2.005 -2.299 -0.843
H -0.128 -2.140 1.736
H -1.503 -2.078 0.619
C -1.836 0.624 0.625
H -1.601 3.974 -1.437
H -2.525 0.636 1.478
H -1.679 -1.504 2.275
H 2.557 -2.951 -1.519
H -1.079 -1.055 -1.332
H 0.382 2.157 -0.446
H -0.027 -5.189 -1.495
H 0.841 -0.049 2.675
N 0.346 -0.105 -0.137

### CCOCC(C)(C)c1oc(C#N)c2cc(O)cc(O)c12, C15H17NO4

Rotational constants (GHz): 0.417, 0.287, 0.197

37
CCOCC(C)(C)c1oc(C#N)c2cc(O)cc(O)c12 C15H17NO4
C -0.577 1.824 2.637
C 0.882 1.924 0.677
H 1.531 2.623 -1.747
H 2.515 0.509 -2.656
H 1.517 2.582 1.282
C 0.146 0.955 1.602
H -2.618 -4.309 -2.652
H 1.635 -0.659 1.687
C 3.138 1.232 -2.134
C -2.949 -0.377 0.341
C -1.498 -3.081 -1.728
H -3.563 -2.602 -1.401
C 0.226 -1.692 -0.708
O 1.685 1.222 -0.249
N -5.501 -0.130 0.504
H -1.163 1.208 3.315
H -1.248 2.542 2.170
H 0.598 -0.525 3.104
O 1.537 -1.421 -0.546
C 1.131 0.045 2.343
H 2.926 2.807 -0.671
C -0.131 -2.747 -1.493
H 1.647 -0.464 -0.390
H 3.904 0.692 -1.582
H 0.155 2.543 0.139
O -2.149 0.462 1.055
H 0.165 2.367 3.221
H 0.636 -3.333 -1.976
O -1.677 -4.161 -2.534
H 3.625 1.867 -2.872
C -4.345 -0.222 0.448
C -0.856 0.136 0.824
C 2.307 2.077 -1.201
C -2.528 -2.357 -1.206
C -0.812 -0.922 -0.072
C -2.180 -1.268 -0.368
H 1.886 0.655 2.840